# Isomers (calculated, gas phase, 298.15 K)

## C8H13N3O3S (±0.2 kcal/mol)

| isomer | ΔH relative to the lowest isomer listed (kcal/mol) |
| --- | --- |
| N#CCC(=O)N[C@@H](N)[C@@H]1OCC[C@H](O)S1 | 3.2 |
| N#CCC(=O)N[C@@H](N)[C@@H]1OCC[C@@H](O)S1 | 2.4 |
| N#CCC(=O)N[C@@H](N)[C@H]1OCC[C@H](O)S1 | 0.0 |

## C8H16N2O (±0.2 kcal/mol)

| isomer | ΔH relative to the lowest isomer listed (kcal/mol) |
| --- | --- |
| CC(=O)N[C@@H]1CCC[C@@H]1CN | 0.8 |
| CC(=O)N[C@@H]1CCC[C@H]1CN | 0.0 |

## C14H18N2O (±0.3 kcal/mol)

| isomer | ΔH relative to the lowest isomer listed (kcal/mol) |
| --- | --- |
| C=C[C@@H](Cc1ccccc1)N/C=C/NC(C)=O | 1.7 |
| C=C[C@@H](Cc1ccccc1)N/C=C\NC(C)=O | 0.0 |

## C6H9BrF2O2 (±0.5 kcal/mol)

| isomer | ΔH relative to the lowest isomer listed (kcal/mol) |
| --- | --- |
| COC(=O)[C@@H](Br)CCC(F)F | 5.6 |
| CC(=O)O[C@@H](Br)CCC(F)F | 0.0 |

## C6H13O3PS (±0.5 kcal/mol)

| isomer | ΔH relative to the lowest isomer listed (kcal/mol) |
| --- | --- |
| CP(C)CO/C=C/S(C)(=O)=O | 108.8 |
| CP(C)[C@@H](O)/C=C/S(C)(=O)=O | 102.7 |
| CP(C)COC(=O)C[S@@](C)=O | 92.5 |
| CP(C)[C@@H](C=O)CS(C)(=O)=O | 89.6 |
| CP(C)C/C(O)=C/S(C)(=O)=O | 88.1 |
| CSCOC(=O)OCP(C)C | 78.7 |
| COP(=O)(/C=C/CSC)OC | 40.3 |
| CS[C@@H]1CCC[C@@H]1P(=O)(O)O | 0.0 |

## C5H4F6O2 (±0.2 kcal/mol)

| isomer | ΔH relative to the lowest isomer listed (kcal/mol) |
| --- | --- |
| FC(F)(F)/C=C\OCOC(F)(F)F | 3.1 |
| FC(F)(F)/C=C/OCOC(F)(F)F | 0.0 |